# Bond lengths and angles of C=C(CO/C=C/C)CC(=O)O, computed (isolated molecules, atoms numbered as in the SMILES, hydrogens last)

bond: length (Å)
C1=C2: 1.332
C2-C3: 1.497
C3-O4: 1.422
O4-C5: 1.359
C5=C6: 1.334
C6-C7: 1.498
C2-C8: 1.499
C8-C9: 1.507
C9=O10: 1.202
C9-O11: 1.349

angle: value (degrees)
C1-C2-C3: 121.2
C1-C2-C8: 121.9
C3-C2-C8: 116.9
C2-C3-O4: 107.8
C3-O4-C5: 115.8
O4-C5-C6: 128.0
C5-C6-C7: 121.6
C2-C8-C9: 113.6
C8-C9-O10: 126.6
C8-C9-O11: 110.9
O10-C9-O11: 122.5